**Calculated electron affinities of radicals (isolated molecules, 298.15 K, ±2 kJ/mol)**

radical	anion	electron affinity (kJ/mol)
[CH2]C(=O)CCC(C)OC(=O)CBr	[CH2-]C(=O)CCC(C)OC(=O)CBr	220
CC(=O)[CH]CC(C)OC(=O)CBr	CC(=O)[CH-]CC(C)OC(=O)CBr	197
CC(=O)CCC(C)OC(=O)[CH]Br	CC(=O)CCC(C)OC(=O)[CH-]Br	218
COC1CCC([O])C1	COC1CCC([O-])C1	198
CN(C)CC=C[NH]	CN(C)CC=C[NH-]	126